**Calculated bond lengths and angles of O=C(/C=C(\O)c1ccc(C(F)(F)F)cc1)CF (isolated molecules, atoms numbered as in the SMILES, hydrogens last)**

{"bond": "O1=C2", "length_angstrom": 1.240}
{"bond": "C2-C3", "length_angstrom": 1.433}
{"bond": "C3=C4", "length_angstrom": 1.368}
{"bond": "C4-O5", "length_angstrom": 1.323}
{"bond": "C4-C6", "length_angstrom": 1.474}
{"bond": "C6:C7", "length_angstrom": 1.397}
{"bond": "C7:C8", "length_angstrom": 1.386}
{"bond": "C8:C9", "length_angstrom": 1.391}
{"bond": "C9-C10", "length_angstrom": 1.501}
{"bond": "C10-F11", "length_angstrom": 1.341}
{"bond": "C10-F12", "length_angstrom": 1.336}
{"bond": "C10-F13", "length_angstrom": 1.337}
{"bond": "C9:C14", "length_angstrom": 1.390}
{"bond": "C14:C15", "length_angstrom": 1.387}
{"bond": "C2-C16", "length_angstrom": 1.511}
{"bond": "C16-F17", "length_angstrom": 1.379}
{"bond": "C15:C6", "length_angstrom": 1.396}

{"angle": "O1-C2-C3", "value_degrees": 123.7}
{"angle": "O1-C2-C16", "value_degrees": 116.5}
{"angle": "C3-C2-C16", "value_degrees": 119.8}
{"angle": "C2-C3-C4", "value_degrees": 119.7}
{"angle": "C3-C4-O5", "value_degrees": 121.8}
{"angle": "C3-C4-C6", "value_degrees": 124.0}
{"angle": "O5-C4-C6", "value_degrees": 114.1}
{"angle": "C4-C6-C7", "value_degrees": 119.2}
{"angle": "C4-C6-C15", "value_degrees": 121.4}
{"angle": "C7-C6-C15", "value_degrees": 119.5}
{"angle": "C6-C7-C8", "value_degrees": 120.3}
{"angle": "C7-C8-C9", "value_degrees": 119.7}
{"angle": "C8-C9-C10", "value_degrees": 119.2}
{"angle": "C8-C9-C14", "value_degrees": 120.5}